Reaction thermochemistry, computed (gas phase, 298.15 K, machine-learned potential, ±0.6 kcal/mol)

| reaction | type | reaction enthalpy (kcal/mol) | ΔG (kcal/mol) |
| --- | --- | --- | --- |
| CN(C)CCCC#N + chlorine, ClCl = CN(C)C(Cl)CCC#N + hydrogen chloride, Cl | chlorination of a saturated carbon | -35.4 | -34.8 |